# Enthalpies of isomers (computed, isolated molecules, 298.15 K)

## C8H16FN3O2 (±1 kJ/mol)

isomer	ΔH relative to the lowest isomer listed (kJ/mol)
CC[C@H]1C[C@](C(N)=O)([C@H](O)F)NCN1	7.8
CC[C@H]1C[C@@](C(N)=O)([C@H](O)F)NCN1	0.0
CC[C@H]1C[C@](C(N)=O)([C@@H](O)F)NCN1	7.2
CC[C@H]1C[C@@](C(N)=O)([C@@H](O)F)NCN1	4.6

## C12H15FN2OS (±1.1 kJ/mol)

isomer	ΔH relative to the lowest isomer listed (kJ/mol)
O=C(Nc1ccc[nH]1)[C@]12CCC[C@H]1[C@@H](F)CS2	4.3
O=C(Nc1ccc[nH]1)[C@]12CCC[C@@H]1[C@H](F)CS2	44.2
O=C(Nc1ccc[nH]1)[C@]12CCC[C@H]1[C@H](F)CS2	0.0
O=C(Nc1ccc[nH]1)[C@]12CCC[C@@H]1[C@@H](F)CS2	47.6

## C7H8BNO (±1.9 kJ/mol)

isomer	ΔH relative to the lowest isomer listed (kJ/mol)
N#CCCBc1ccco1	0.0
O=CBCc1ccncc1	30.2

## C8H11FO2 (±2 kJ/mol)

isomer	ΔH relative to the lowest isomer listed (kJ/mol)
C=CO[C@H](/C=C/C(C)=O)CF	74.7
C=C[C@H](O/C=C/CF)C(C)=O	86.1
C=CO[C@H](/C=C/[C@@H]1CO1)CF	196.8
O=C(CF)C(=O)CC1CCC1	45.8
C=C[C@H](CC(C)=O)O/C=C\F	92.2
C=C(C)CC(=O)C(=O)CCF	0.0